# Computed conformers (isolated molecules, atoms numbered as in the SMILES, hydrogens last, ±0.1 kcal/mol)

## COc1ccc(C[P@H]S(C)(=O)=O)cc1

| conformer | shape | energy above the lowest (kcal/mol) |
| --- | --- | --- |
| 1 | C1-O2-C3-C4 179°; C5-C6-C7-P8 -67°; C6-C7-P8-S9 -75°; C7-P8-S9-C10 93° | 0.00 |
| 2 | C1-O2-C3-C4 -180°; C5-C6-C7-P8 72°; C6-C7-P8-S9 55°; C7-P8-S9-C10 -75° | 1.12 |
| 3 | C1-O2-C3-C4 180°; C5-C6-C7-P8 -106°; C6-C7-P8-S9 54°; C7-P8-S9-C10 -75° | 1.41 |
| 4 | C1-O2-C3-C4 -1°; C5-C6-C7-P8 -95°; C6-C7-P8-S9 161°; C7-P8-S9-C10 -178° | 2.17 |
| 5 | C1-O2-C3-C4 180°; C5-C6-C7-P8 -93°; C6-C7-P8-S9 164°; C7-P8-S9-C10 179° | 2.18 |

## COc1ccc([P@H]CCCl)cc1

| conformer | shape | energy above the lowest (kcal/mol) |
| --- | --- | --- |
| 1 | C1-O2-C3-C4 2°; C5-C6-P7-C8 -87°; C6-P7-C8-C9 -53°; P7-C8-C9-Cl10 179° | 0.00 |
| 2 | C1-O2-C3-C4 1°; C5-C6-P7-C8 -107°; C6-P7-C8-C9 61°; P7-C8-C9-Cl10 60° | 1.10 |
| 3 | C1-O2-C3-C4 0°; C5-C6-P7-C8 -113°; C6-P7-C8-C9 -173°; P7-C8-C9-Cl10 -179° | 1.13 |
| 4 | C1-O2-C3-C4 179°; C5-C6-P7-C8 -103°; C6-P7-C8-C9 61°; P7-C8-C9-Cl10 59° | 1.33 |
| 5 | C1-O2-C3-C4 179°; C5-C6-P7-C8 -118°; C6-P7-C8-C9 96°; P7-C8-C9-Cl10 -65° | 2.04 |

## COc1ccc([P@H]CCc2ccccc2)cc1

| conformer | shape | energy above the lowest (kcal/mol) |
| --- | --- | --- |
| 1 | C1-O2-C3-C4 1°; C5-C6-P7-C8 -119°; C6-P7-C8-C9 90°; P7-C8-C9-C10 -60°; C8-C9-C10-C11 -64° | 0.00 |
| 2 | C1-O2-C3-C4 -179°; C5-C6-P7-C8 -74°; C6-P7-C8-C9 -47°; P7-C8-C9-C10 -62°; C8-C9-C10-C11 122° | 0.49 |
| 3 | C1-O2-C3-C4 -178°; C5-C6-P7-C8 -70°; C6-P7-C8-C9 -49°; P7-C8-C9-C10 -63°; C8-C9-C10-C11 116° | 0.51 |
| 4 | C1-O2-C3-C4 1°; C5-C6-P7-C8 -72°; C6-P7-C8-C9 -49°; P7-C8-C9-C10 -64°; C8-C9-C10-C11 116° | 0.58 |
| 5 | C1-O2-C3-C4 1°; C5-C6-P7-C8 101°; C6-P7-C8-C9 -52°; P7-C8-C9-C10 176°; C8-C9-C10-C11 -90° | 0.84 |